**Calculated tautomers (isolated molecules, 298.15 K, machine-learned potential, ±1.5 kJ/mol)**

tautomer A	tautomer B	ΔH (A to B) (kJ/mol)	ΔG (A to B) (kJ/mol)
C#CC(S)=Cc1ccc(Cl)cc1	C#CC(=S)Cc1ccc(Cl)cc1	10	11
C#CC=C(S)C(C)=O	C#CCC(=S)C(C)=O	36	33
C#CC=C(S)C(=C)O	C#CCC(=S)C(C)=O	-14	-17
C#CCC(=S)C(=C)O	C#CCC(=S)C(C)=O	-19	-24